**Computed bond strengths (isolated molecules, 298.15 K, machine-learned potential, ±2 kJ/mol)**

N#CN1CCC(CN)CC1:

bond	radicals formed	bond dissociation enthalpy (kJ/mol)
C-C	N#CN1CC[CH]CC1 + [CH2]N	343.6
C-N	[CH2]C1CCN(C#N)CC1 + amino radical, [NH2]	361.1
C-H	N#CN1CCC([CH]N)CC1 + hydrogen atom, [H]	386.0
C-H	N#CN1[CH]CC(CN)CC1 + hydrogen atom, [H]	396.3
C-H	N#CN1CC[C](CN)CC1 + hydrogen atom, [H]	409.4
N-H	N#CN1CCC(C[NH])CC1 + hydrogen atom, [H]	416.0
C-H	N#CN1C[CH]C(CN)CC1 + hydrogen atom, [H]	421.0
C-N	[C]#N + NCC1CC[N]CC1	467.1

N#CN1CCC(CO)CC1:

bond	radicals formed	bond dissociation enthalpy (kJ/mol)
C-C	N#CN1CC[CH]CC1 + [CH2]O	361.1
C-O	[CH2]C1CCN(C#N)CC1 + hydroxyl radical, [OH]	396.5
C-H	N#CN1[CH]CC(CO)CC1 + hydrogen atom, [H]	396.8
C-H	N#CN1CCC([CH]O)CC1 + hydrogen atom, [H]	398.6
C-H	N#CN1CC[C](CO)CC1 + hydrogen atom, [H]	412.0
C-H	N#CN1C[CH]C(CO)CC1 + hydrogen atom, [H]	421.9
O-H	N#CN1CCC(C[O])CC1 + hydrogen atom, [H]	440.3
C-N	[C]#N + OCC1CC[N]CC1	466.5